## Enthalpies of homolysis, computed (isolated molecules, 298.15 K, some bonds left out, machine-learned potential, ±0.5 kcal/mol)

### COC(=O)C1CC(Br)CO1

bond: radicals formed, enthalpy of homolysis (kcal/mol)
- C-H: [CH2]OC(=O)C1CC(Br)CO1 + hydrogen atom ([H]), 99.9
- C-O: methoxy radical (C[O]) + O=[C]C1CC(Br)CO1, 99.7
- C-H: COC(=O)C1C[C](Br)CO1 + hydrogen atom ([H]), 97.3
- C-H: COC(=O)C1[CH]C(Br)CO1 + hydrogen atom ([H]), 95.8
- C-H: COC(=O)C1CC(Br)[CH]O1 + hydrogen atom ([H]), 89.2
- C-C: CO[C]=O + BrC1C[CH]OC1, 86.8
- C-H: COC(=O)[C]1CC(Br)CO1 + hydrogen atom ([H]), 84.7
- C-Br: COC(=O)C1C[CH]CO1 + bromine atom ([Br]), 68.4

### O=CN1CCN(c2ccccc2)CC1

- C-H: O=CN1CCN(c2cc[c]cc2)CC1 + hydrogen atom ([H]), 113.5
- C-H: O=CN1CCN(c2c[c]ccc2)CC1 + hydrogen atom ([H]), 112.3
- C-H: O=CN1CCN(c2[c]cccc2)CC1 + hydrogen atom ([H]), 111.7
- C-N: O=CN1CC[N]CC1 + phenyl radical ([c]1ccccc1), 95.8
- C-N: formyl radical ([CH]=O) + c1ccc(N2CC[N]CC2)cc1, 94.7
- C-H: O=CN1[CH]CN(c2ccccc2)CC1 + hydrogen atom ([H]), 94.5
- C-H: O=[C]N1CCN(c2ccccc2)CC1 + hydrogen atom ([H]), 94.3
- C-H: O=CN1C[CH]N(c2ccccc2)CC1 + hydrogen atom ([H]), 91.6

### CSc1c[nH]c(NC(C)=O)n1

- C-H: CSc1[c][nH]c(NC(C)=O)n1 + hydrogen atom ([H]), 121.7
- C-N: CSc1c[nH][c]n1 + CC([NH])=O, 120.4
- C-H: [CH2]C(=O)Nc1nc(SC)c[nH]1 + hydrogen atom ([H]), 97.7
- C-H: [CH2]Sc1c[nH]c(NC(C)=O)n1 + hydrogen atom ([H]), 94.8
- C-S: C[S] + CC(=O)Nc1n[c]c[nH]1, 91.9
- C-C: CSc1c[nH]c(N[C]=O)n1 + methyl radical ([CH3]), 91.4
- N-H: CSc1c[nH]c([N]C(C)=O)n1 + hydrogen atom ([H]), 88.3
- N-H: CSC1=C[N]C(NC(C)=O)=N1 + hydrogen atom ([H]), 82.7
- C-N: CSc1c[nH]c([NH])n1 + acetyl radical (C[C]=O), 78.6
- C-S: methyl radical ([CH3]) + CC(=O)Nc1nc([S])c[nH]1, 63.8

### COS(=O)(=O)OC[SiH3]

- C-H: [CH2]OS(=O)(=O)OC[SiH3] + hydrogen atom ([H]), 102.4
- C-H: COS(=O)(=O)O[CH][SiH3] + hydrogen atom ([H]), 95.4
- Si-H: COS(=O)(=O)OC[SiH2] + hydrogen atom ([H]), 92.8
- C-O: methyl radical ([CH3]) + [O]S(=O)(=O)OC[SiH3], 87.7
- O-S: methoxy radical (C[O]) + O=[S](=O)OC[SiH3], 84.7
- C-Si: [CH2]OS(=O)(=O)OC + [SiH3], 83.6
- C-O: COS([O])(=O)=O + [CH2][SiH3], 82.6
- O-S: CO[S](=O)=O + [O]C[SiH3], 77.7